# Geometry (calculated, isolated molecules, Å, at the energy minimum)

17
C8H6N2O
N 0.105 -1.025 1.980
H 0.283 2.321 1.557
C -0.097 -3.941 0.091
H -0.906 0.844 -2.435
H 0.016 -0.799 -1.375
C -0.033 -2.772 0.384
N -0.330 1.655 -2.313
O 0.563 3.106 -0.824
H -0.149 -4.974 -0.148
C 0.187 0.278 2.256
C 0.119 0.910 -0.046
C 0.043 -0.441 -0.356
C 0.203 1.277 1.292
H 0.244 0.531 3.306
H -0.423 2.402 -2.977
C 0.136 1.998 -1.080
C 0.040 -1.371 0.687
SMILES: C#Cc1cc(C(N)=O)ccn1

19
C5H11ClN2
H 0.078 -0.250 -3.017
C 0.565 1.415 0.672
Cl 0.264 1.138 3.240
C 0.130 -0.415 -0.979
C 0.080 1.083 -0.730
H 0.879 -1.049 1.623
H -1.717 -0.849 0.002
H 0.701 1.613 -1.455
C -0.165 -0.735 1.488
H -0.948 1.425 -0.857
H 0.489 2.482 0.869
H -0.391 -1.709 -2.476
H -0.590 -2.206 -0.007
H 1.178 -0.737 -0.893
N -0.290 0.718 1.637
N -0.445 -0.716 -2.286
C -0.667 -1.123 0.106
H -0.764 -1.203 2.265
H 1.615 1.117 0.798
SMILES: NC1CCN(Cl)CC1

23
C6H11O5P
O -4.129 0.666 -2.086
H -0.920 -1.169 0.234
C -2.180 0.534 -0.056
C 2.686 0.207 -1.976
H -3.342 -1.250 0.229
O 1.531 -1.572 0.219
C -1.025 -0.107 0.055
O 1.819 0.503 1.715
H 3.870 0.312 1.972
H 2.820 -0.871 -2.027
H 3.552 0.717 -2.382
C -4.394 -0.000 -1.117
C 2.945 0.006 2.456
H 2.897 -1.078 2.524
H -4.049 0.174 0.944
H -5.364 -0.523 -1.043
H 1.793 0.500 -2.522
O 2.577 0.624 -0.605
H 2.880 0.450 3.442
P 1.536 -0.116 0.306
O 0.169 0.577 -0.092
C -3.485 -0.178 0.073
H -2.186 1.595 -0.262
SMILES: COP(=O)(OC)O/C=C/CC=O

23
C6H11O5P
C -0.965 -1.206 -0.767
C 1.535 -0.427 2.081
H 1.271 1.676 -2.108
H -2.128 1.252 -0.518
O 2.266 0.667 -0.592
P 1.557 -0.732 -0.516
H -2.902 1.577 1.833
O 1.885 -1.213 0.929
O 1.865 -1.704 -1.549
H -0.616 -2.151 -1.154
H 1.977 -0.932 2.932
H 0.454 -0.387 2.188
C -2.487 0.630 1.442
O 0.020 -0.276 -0.494
C -2.240 -0.891 -0.572
H -3.735 0.623 -0.261
H 2.669 0.700 -2.628
H -2.976 -1.648 -0.794
H 2.922 2.215 -1.724
C -2.681 0.435 -0.043
C 2.278 1.353 -1.852
H 1.949 0.574 1.988
O -1.919 -0.136 2.178
SMILES: COP(=O)(OC)O/C=C\CC=O

36
C16H14ClN3OS
C 1.110 -0.506 0.806
H 1.538 3.638 -1.643
C 1.283 -1.787 1.535
C -4.669 -2.587 -0.678
H -0.404 2.878 -2.644
S 3.144 1.641 -1.979
C -0.155 1.521 0.404
Cl 3.404 -1.132 -0.445
C 0.839 1.970 -0.489
H -0.753 -0.037 1.749
H -1.562 2.878 -0.104
C -2.226 -2.593 -0.872
C -3.249 -2.670 1.319
C -1.994 -2.697 1.903
H 4.834 1.264 -0.299
C 2.072 -0.077 -0.106
H -1.990 1.878 1.172
O -0.522 3.441 -1.875
H -4.138 -2.703 1.931
N -1.239 2.338 0.686
C 1.947 1.155 -0.765
C -0.971 -2.601 -0.285
C 0.000 0.298 1.048
H 5.331 2.407 -1.561
H -1.884 -2.762 2.976
N -5.720 -2.558 -1.165
H 4.239 2.948 -0.270
H -0.080 -2.583 -0.896
C 0.660 3.343 -1.076
C -3.370 -2.614 -0.072
H 0.506 4.053 -0.263
N 0.411 -2.698 1.727
C 4.518 2.110 -0.903
C -0.848 -2.634 1.107
H -2.325 -2.566 -1.947
H 2.262 -1.956 1.975
SMILES: CSc1c(Cl)c(/C=N\c2ccc(C#N)cc2)cc(N)c1CO